**Enthalpies of isomers of C6H9NO5S (computed, isolated molecules, 298.15 K, from a machine-learned potential, ±0.02 eV)**

| isomer | enthalpy above the lowest of these (eV) |
| --- | --- |
| C=CO[C@@H](/C=C/[N+](=O)[O-])S(C)(=O)=O | 0.219 |
| O=[N+]([O-])[C@@]1(O)CSC[C@H]2[C@@H](O)[C@@]21O | 0.000 |